Reaction enthalpies from bond strengths (computed, gas phase, 298.15 K, bond dissociation enthalpies in kJ/mol, ±1.9 kJ/mol)

ClCCCC1CC1 + hydrogen bromide, Br -> ClCC(Br)CC1CC1 + hydrogen, [H][H]: ΔH 47.6 kJ/mol
  broken: C-H in ClCCCC1CC1 410.3, Br-H in hydrogen bromide, Br 364.7
  formed: C-Br in ClCC(Br)CC1CC1 292.0, H-H in hydrogen, [H][H] 435.4

CCCCCCCC=O + hydrogen bromide, Br -> CC(Br)CCCCCC=O + hydrogen, [H][H]: ΔH 45.2 kJ/mol
  broken: C-H in CCCCCCCC=O 412.9, Br-H in hydrogen bromide, Br 364.7
  formed: C-Br in CC(Br)CCCCCC=O 297.0, H-H in hydrogen, [H][H] 435.4

O=Cc1nnsn1 + water, O -> formic acid, O=CO + c1nnsn1: ΔH -42.6 kJ/mol
  broken: C-C in O=Cc1nnsn1 406.5, O-H in water, O 496.4
  formed: C-O in formic acid, O=CO 456.8, C-H in c1nnsn1 488.7